Computed isomers (isolated molecules, 298.15 K, from a machine-learned potential, ±0.2 kcal/mol)

**C3H6ClNO2S**

isomer: ΔH relative to the lowest isomer listed (kcal/mol)
- C[S@](=O)/C(CCl)=N\O: 0.0
- C[S@](=O)/C(CCl)=N/O: 0.5

**C11H13NO**

- C=C(CO/C=C\C)c1ccncc1: 0.0
- C=C(CO/C=C/C)c1ccncc1: 0.1